Deprotonation enthalpies of CCc1cccc2cc(-c3ccccc3)[nH]c12, computed (isolated molecules, 298.15 K, ±0.03 eV)

{"ion_formed": "CCc1cccc2cc(-c3ccccc3)[n-]c12", "atom": "N", "deprotonation_enthalpy_ev": 14.829}